# Computed geometry (gas phase, Å, at the energy minimum)

23
C10H9NO3
C 2.073 0.781 -2.562
O -0.197 -3.821 1.572
C -0.229 -2.672 1.931
C 1.639 -0.106 -1.588
O -1.268 1.497 2.217
H 1.824 2.726 -3.443
N -1.660 -0.779 2.697
C -1.051 -0.568 0.720
C -1.313 0.325 1.966
C 0.026 1.529 -0.821
H -2.265 -2.354 1.340
C 0.468 2.404 -1.812
H -0.730 1.841 -0.114
H 2.074 -1.089 -1.482
H 2.869 0.487 -3.231
H -1.778 -0.402 -0.077
C 0.614 0.275 -0.728
C -1.404 -1.765 1.651
H -2.046 -0.868 3.623
C 1.486 2.038 -2.682
H 0.600 -2.208 2.490
O 0.250 -0.655 0.222
H 0.017 3.383 -1.888
SMILES: O=C[C@H]1NC(=O)[C@H]1Oc1ccccc1

23
C10H9NO3
H 1.524 -1.258 3.708
C 0.684 -1.407 1.720
C -0.625 -0.941 -1.298
C 0.254 -0.000 1.208
C 0.969 0.529 2.480
H -0.677 -1.682 -0.512
H 0.852 2.027 -2.002
C 0.126 0.216 -1.134
C -0.383 0.907 -3.373
O 0.802 0.509 0.031
C -1.269 -1.155 -2.515
N 1.269 -0.850 2.823
H -1.853 -2.055 -2.649
C 0.092 1.263 3.454
H -0.286 1.626 -4.174
O -0.273 0.789 4.501
H -1.656 -0.416 -4.492
H 1.841 1.135 2.223
H -0.204 2.281 3.147
C -1.154 -0.239 -3.552
C 0.256 1.140 -2.165
H -0.833 0.119 1.228
O 0.543 -2.537 1.342
SMILES: O=C[C@H]1NC(=O)[C@@H]1Oc1ccccc1